# Conformers of Cc1ccc(C(=O)O)c(-c2ccccc2)c1, calculated (gas phase, atoms numbered as in the SMILES, hydrogens last, ±0.1 kcal/mol)

conformer,shape,energy above the lowest (kcal/mol)
1,C4-C5-C6-O7 -33°; C5-C6-O8-H22 -179°; C5-C9-C10-C11 129°,0.00
2,C4-C5-C6-O7 28°; C5-C6-O8-H22 -7°; C5-C9-C10-C11 56°,2.11
3,C4-C5-C6-O7 1°; C5-C6-O8-H22 0°; C5-C9-C10-C11 -91°,2.67